Bond dissociation enthalpy by substituent, calculated (gas phase, 298.15 K, machine-learned potential, ±2 kJ/mol)

substituent: molecule | product | bond dissociation enthalpy (kJ/mol)
bromo: CC(=O)OC(C)(C)CBr | C[C](CBr)OC(C)=O + [CH3] | 356.9
aminomethyl: CC(=O)OC(C)(C)CCN | C[C](CCN)OC(C)=O + [CH3] | 364.3
methylthio: CSCC(C)(C)OC(C)=O | CSC[C](C)OC(C)=O + [CH3] | 364.7
chloro: CC(=O)OC(C)(C)CCl | C[C](CCl)OC(C)=O + [CH3] | 365.3
trifluoromethyl: CC(=O)OC(C)(C)CC(F)(F)F | C[C](CC(F)(F)F)OC(C)=O + [CH3] | 365.6
acetoxy: CC(=O)OCC(C)(C)OC(C)=O | C[C](COC(C)=O)OC(C)=O + [CH3] | 368.3
carboxy: CC(=O)OC(C)(C)CC(=O)O | C[C](CC(=O)O)OC(C)=O + [CH3] | 368.5
ethyl: CCCC(C)(C)OC(C)=O | CCC[C](C)OC(C)=O + [CH3] | 369.7
methoxycarbonyl: COC(=O)CC(C)(C)OC(C)=O | COC(=O)C[C](C)OC(C)=O + [CH3] | 371.5
phenyl: CC(=O)OC(C)(C)Cc1ccccc1 | C[C](Cc1ccccc1)OC(C)=O + [CH3] | 372.0
fluoro: CC(=O)OC(C)(C)CF | C[C](CF)OC(C)=O + [CH3] | 372.4
H: CC(=O)OC(C)(C)C | C[C](C)OC(C)=O + [CH3] | 372.4

benzyl: CC(C)CCCCc1ccccc1 | CC(C)[CH]CCCc1ccccc1 + [H] | 411.0
acetamido: CC(=O)NCCCC(C)C | CC(=O)NCC[CH]C(C)C + [H] | 413.9
methyl: CCCCC(C)C | CCC[CH]C(C)C + [H] | 414.1
aminomethyl: CC(C)CCCCN | CC(C)[CH]CCCN + [H] | 414.4
tert-butyl: CC(C)CCCC(C)(C)C | CC(C)[CH]CCC(C)(C)C + [H] | 414.6
hydroxymethyl: CC(C)CCCCO | CC(C)[CH]CCCO + [H] | 414.6
phenyl: CC(C)CCCc1ccccc1 | CC(C)[CH]CCc1ccccc1 + [H] | 414.9
methoxycarbonyl: COC(=O)CCCC(C)C | COC(=O)CC[CH]C(C)C + [H] | 415.1
acetyl: CC(=O)CCCC(C)C | CC(=O)CC[CH]C(C)C + [H] | 415.4
acetoxy: CC(=O)OCCCC(C)C | CC(=O)OCC[CH]C(C)C + [H] | 415.5
dimethoxyphosphoryl: COP(=O)(CCCC(C)C)OC | COP(=O)(CC[CH]C(C)C)OC + [H] | 415.7
nitro: CC(C)CCC[N+](=O)[O-] | CC(C)[CH]CC[N+](=O)[O-] + [H] | 416.8